**Conformers, calculated (gas phase, atoms numbered as in the SMILES, hydrogens last, from a machine-learned potential, ±0.4 kJ/mol)**

C[C@H](CO)OC(=O)CN:

| conformer | shape | ΔE (kJ/mol) |
| --- | --- | --- |
| 1 | C1-C2-C3-O4 179°; C2-C3-O4-H16 59°; C1-C2-O5-C6 -81°; C2-O5-C6-O7 0°; O5-C6-C8-N9 179° | 0.00 |
| 2 | C1-C2-C3-O4 179°; C2-C3-O4-H16 59°; C1-C2-O5-C6 -81°; C2-O5-C6-O7 2°; O5-C6-C8-N9 -160° | 4.69 |
| 3 | C1-C2-C3-O4 -173°; C2-C3-O4-H16 -34°; C1-C2-O5-C6 -149°; C2-O5-C6-O7 -1°; O5-C6-C8-N9 20°; hydrogen bond O4-H···O7 2.14 Å | 6.48 |
| 4 | C1-C2-C3-O4 63°; C2-C3-O4-H16 73°; C1-C2-O5-C6 -84°; C2-O5-C6-O7 -1°; O5-C6-C8-N9 178° | 7.42 |
| 5 | C1-C2-C3-O4 63°; C2-C3-O4-H16 178°; C1-C2-O5-C6 -83°; C2-O5-C6-O7 -1°; O5-C6-C8-N9 178° | 7.49 |

CNc1cccc(N)c1NO:

| conformer | shape | ΔE (kJ/mol) |
| --- | --- | --- |
| 1 | C1-N2-C3-C4 -19°; C6-C7-N8-H19 -13°; C7-C9-N10-O11 -65°; C9-N10-O11-H22 -111°; hydrogen bond N8-H···O11 2.22 Å | 0.00 |
| 2 | C1-N2-C3-C4 -97°; C6-C7-N8-H19 -18°; C7-C9-N10-O11 -53°; C9-N10-O11-H22 142°; hydrogen bond N8-H···O11 2.09 Å | 17.56 |
| 3 | C1-N2-C3-C4 -2°; C6-C7-N8-H19 145°; C7-C9-N10-O11 45°; C9-N10-O11-H22 -136°; hydrogen bond N8-H···O11 2.05 Å | 17.62 |